Bond dissociation enthalpies (computed, isolated molecules, 298.15 K, ±2 kJ/mol):

**N#Cc1cccnc1C=O**

bond	radicals formed	bond dissociation enthalpy (kJ/mol)
C-C	N#Cc1[c]nccc1 + [CH]=O	381.9
C-H	N#Cc1cccnc1[C]=O + [H]	389.9
C-H	N#Cc1cc[c]nc1C=O + [H]	454.9
C-H	N#Cc1c[c]cnc1C=O + [H]	478.2
C-H	N#Cc1[c]ccnc1C=O + [H]	478.7
C-C	[C]#N + O=Cc1[c]cccn1	546.3

**N#Cc1cccnc1CN**

bond	radicals formed	bond dissociation enthalpy (kJ/mol)
C-H	N#Cc1cccnc1[CH]N + [H]	308.7
C-N	[CH2]c1ncccc1C#N + [NH2]	309.9
C-C	N#Cc1[c]nccc1 + [CH2]N	393.3
N-H	N#Cc1cccnc1C[NH] + [H]	419.4
C-H	N#Cc1cc[c]nc1CN + [H]	450.9
C-H	N#Cc1[c]ccnc1CN + [H]	475.6
C-H	N#Cc1c[c]cnc1CN + [H]	478.3
C-C	[C]#N + NCc1[c]cccn1	556.3

**N#Cc1cccnc1CO**

bond	radicals formed	bond dissociation enthalpy (kJ/mol)
C-H	N#Cc1cccnc1[CH]O + [H]	327.1
C-O	[CH2]c1ncccc1C#N + [OH]	349.1
C-C	N#Cc1[c]nccc1 + [CH2]O	414.5
O-H	N#Cc1cccnc1C[O] + [H]	455.5
C-H	N#Cc1cc[c]nc1CO + [H]	455.9
C-H	N#Cc1[c]ccnc1CO + [H]	477.7
C-H	N#Cc1c[c]cnc1CO + [H]	480.1
C-C	[C]#N + OCc1[c]cccn1	555.2

**N#Cc1cccnc1N**

bond	radicals formed	bond dissociation enthalpy (kJ/mol)
N-H	N#Cc1cccnc1[NH] + [H]	415.8
C-H	N#Cc1cc[c]nc1N + [H]	450.6
C-N	N#Cc1[c]nccc1 + [NH2]	457.3
C-H	N#Cc1[c]ccnc1N + [H]	476.1
C-H	N#Cc1c[c]cnc1N + [H]	482.4
C-C	[C]#N + Nc1[c]cccn1	566.3

**N#Cc1cccnc1S**

bond	radicals formed	bond dissociation enthalpy (kJ/mol)
C-S	N#Cc1[c]nccc1 + [SH]	359.6
S-H	N#Cc1cccnc1[S] + [H]	369.2
C-H	N#Cc1cc[c]nc1S + [H]	452.3
C-H	N#Cc1[c]ccnc1S + [H]	476.0
C-H	N#Cc1c[c]cnc1S + [H]	480.2
C-C	[C]#N + Sc1[c]cccn1	555.2

**N#Cc1cccnc1[N+](=O)[O-]**

bond	radicals formed	bond dissociation enthalpy (kJ/mol)
C-N	N#Cc1[c]nccc1 + O=[N+][O-]	256.1
C-H	N#Cc1cc[c]nc1[N+](=O)[O-] + [H]	459.5
C-H	N#Cc1c[c]cnc1[N+](=O)[O-] + [H]	481.2
C-H	N#Cc1[c]ccnc1[N+](=O)[O-] + [H]	481.5
C-C	[C]#N + O=[N+]([O-])c1[c]cccn1	537.1